Electron affinities of radicals, calculated (isolated molecules, 298.15 K, machine-learned potential, ±0.03 eV)

radical: anion | electron affinity (eV)
CC(C)c1cccc([N]CC(C)(C)C)c1: CC(C)c1cccc([N-]CC(C)(C)C)c1 | 1.743